Conformers, computed (gas phase, atoms numbered as in the SMILES, hydrogens last, ±0.4 kJ/mol)

C[C@H](O/C(=C/c1nnn[nH]1)C(=O)Oc1cocc1C(N)=O)[N+](=O)[O-]

conformer: shape | relative energy (kJ/mol)
1: C1-C2-O3-C4 167°; C2-O3-C4-C5 127°; C4-C5-C6-N7 152°; O3-C4-C11-O12 -20°; C4-C11-O13-C14 172°; hydrogen bond N10-H···O21 1.79 Å | 0.0
2: C1-C2-O3-C4 173°; C2-O3-C4-C5 1°; C4-C5-C6-N7 144°; O3-C4-C11-O12 145°; C4-C11-O13-C14 -174°; hydrogen bond N10-H···O21 1.78 Å | 4.9
3: C1-C2-O3-C4 146°; C2-O3-C4-C5 111°; C4-C5-C6-N7 -148°; O3-C4-C11-O12 27°; C4-C11-O13-C14 -171°; hydrogen bond N10-H···O21 1.81 Å | 8.1
4: C1-C2-O3-C4 -10°; C2-O3-C4-C5 -88°; C4-C5-C6-N7 -175°; O3-C4-C11-O12 169°; C4-C11-O13-C14 -173°; hydrogen bond N10-H···O12 1.87 Å | 14.2
5: C1-C2-O3-C4 159°; C2-O3-C4-C5 133°; C4-C5-C6-N7 -35°; O3-C4-C11-O12 -38°; C4-C11-O13-C14 179° | 20.3

C[C@H](O/C(=C\c1nnn[nH]1)C(=O)Oc1cocc1C(N)=O)[N+](=O)[O-]

1: C1-C2-O3-C4 133°; C2-O3-C4-C5 139°; C4-C5-C6-N7 169°; O3-C4-C11-O12 -10°; C4-C11-O13-C14 -163°; hydrogen bond N10-H···O24 1.93 Å | 0.0
2: C1-C2-O3-C4 50°; C2-O3-C4-C5 -119°; C4-C5-C6-N7 178°; O3-C4-C11-O12 -170°; C4-C11-O13-C14 -171°; hydrogen bond N10-H···O23 2.01 Å | 7.2
3: C1-C2-O3-C4 162°; C2-O3-C4-C5 135°; C4-C5-C6-N7 163°; O3-C4-C11-O12 -180°; C4-C11-O13-C14 -179°; hydrogen bond N10-H···O23 1.97 Å | 8.7
4: C1-C2-O3-C4 154°; C2-O3-C4-C5 136°; C4-C5-C6-N7 166°; O3-C4-C11-O12 -14°; C4-C11-O13-C14 -169°; hydrogen bond N10-H···O23 2.01 Å | 9.6
5: C1-C2-O3-C4 -177°; C2-O3-C4-C5 170°; C4-C5-C6-N7 180°; O3-C4-C11-O12 -15°; C4-C11-O13-C14 167° | 21.0

C[C@H](OC(=O)[C@H]1CCN[C@H](B(O)O)C1)c1ncsn1

1: C1-C2-O3-C4 165°; C2-O3-C4-O5 -4°; O3-C4-C6-C7 176°; N9-C10-B11-O12 -160°; C10-B11-O12-H31 -178°; C4 on C6 axial; B11 on C10 equatorial; hydrogen bond O13-H···N9 2.20 Å | 0.0
2: C1-C2-O3-C4 84°; C2-O3-C4-O5 1°; O3-C4-C6-C7 93°; N9-C10-B11-O12 -158°; C10-B11-O12-H31 -176°; C4 on C6 equatorial; B11 on C10 axial; hydrogen bond O13-H···N9 2.21 Å | 6.2
3: C1-C2-O3-C4 85°; C2-O3-C4-O5 0°; O3-C4-C6-C7 -121°; N9-C10-B11-O12 24°; C10-B11-O12-H31 -3°; C4 on C6 equatorial; B11 on C10 axial; hydrogen bond O12-H···N9 2.20 Å | 11.4
4: C1-C2-O3-C4 166°; C2-O3-C4-O5 -6°; O3-C4-C6-C7 157°; N9-C10-B11-O12 18°; C10-B11-O12-H31 -5°; C4 on C6 equatorial; B11 on C10 axial | 22.6
5: C1-C2-O3-C4 84°; C2-O3-C4-O5 0°; O3-C4-C6-C7 129°; N9-C10-B11-O12 -159°; C10-B11-O12-H31 -176°; C4 on C6 equatorial; B11 on C10 axial | 39.3

C[C@H](OC(=O)[C@H]1CCN[C@@H](B(O)O)C1)c1ncsn1

1: C1-C2-O3-C4 166°; C2-O3-C4-O5 -5°; O3-C4-C6-C7 -92°; N9-C10-B11-O12 21°; C10-B11-O12-H31 0°; C4 on C6 equatorial; B11 on C10 equatorial; hydrogen bond O12-H···N9 2.23 Å | 0.0
2: C1-C2-O3-C4 175°; C2-O3-C4-O5 -4°; O3-C4-C6-C7 -79°; N9-C10-B11-O12 -43°; C10-B11-O12-H31 180°; C4 on C6 equatorial; B11 on C10 equatorial | 12.8
3: C1-C2-O3-C4 166°; C2-O3-C4-O5 -4°; O3-C4-C6-C7 67°; N9-C10-B11-O12 -147°; C10-B11-O12-H31 5°; C4 on C6 equatorial; B11 on C10 equatorial | 13.7
4: C1-C2-O3-C4 167°; C2-O3-C4-O5 -5°; O3-C4-C6-C7 164°; N9-C10-B11-O12 155°; C10-B11-O12-H31 177°; C4 on C6 equatorial; B11 on C10 equatorial | 19.8
5: C1-C2-O3-C4 85°; C2-O3-C4-O5 0°; O3-C4-C6-C7 -71°; N9-C10-B11-O12 31°; C10-B11-O12-H31 178°; C4 on C6 equatorial; B11 on C10 equatorial | 31.3

C[C@H](OC(=O)N1C[C@H]2NCS[C@H]21)O[C@]12CCC[C@H]1CCN2C

1: C1-C2-O3-C4 125°; C2-O3-C4-O5 -14°; O3-C4-N6-C7 153°; C1-C2-O13-C14 -155°; C2-O13-C14-C15 178° | 0.0
2: C1-C2-O3-C4 127°; C2-O3-C4-O5 -14°; O3-C4-N6-C7 156°; C1-C2-O13-C14 -155°; C2-O13-C14-C15 177° | 3.3
3: C1-C2-O3-C4 129°; C2-O3-C4-O5 -9°; O3-C4-N6-C7 -27°; C1-C2-O13-C14 -156°; C2-O13-C14-C15 173° | 3.9
4: C1-C2-O3-C4 128°; C2-O3-C4-O5 -15°; O3-C4-N6-C7 155°; C1-C2-O13-C14 -155°; C2-O13-C14-C15 -180° | 7.4

C[C@H](OC(=O)N1C[C@H]2NCS[C@@H]21)O[C@@]12CCC[C@@H]1CCN2C

1: C1-C2-O3-C4 105°; C2-O3-C4-O5 -6°; O3-C4-N6-C7 -151°; C1-C2-O13-C14 -144°; C2-O13-C14-C15 -169° | 0.0
2: C1-C2-O3-C4 101°; C2-O3-C4-O5 -1°; O3-C4-N6-C7 -150°; C1-C2-O13-C14 -150°; C2-O13-C14-C15 -53° | 5.6
3: C1-C2-O3-C4 106°; C2-O3-C4-O5 -5°; O3-C4-N6-C7 38°; C1-C2-O13-C14 -156°; C2-O13-C14-C15 177° | 8.1